**Computed enthalpies of homolysis of CN=C(CBr)OC (isolated molecules, 298.15 K, ±1.8 kJ/mol)**

| bond | radicals formed | enthalpy of homolysis (kJ/mol) |
| --- | --- | --- |
| C-H | [CH2]OC(CBr)=NC + [H] (hydrogen atom) | 415 |
| C-O | CN=[C]CBr + C[O] (methoxy radical) | 401 |
| C-H | CN=C([CH]Br)OC + [H] (hydrogen atom) | 386 |
| C-C | CN=[C]OC + [CH2]Br | 381 |
| C-H | [CH2]N=C(CBr)OC + [H] (hydrogen atom) | 369 |
| C-N | [CH3] (methyl radical) + COC(=[N])CBr | 334 |
| C-O | CN=C([O])CBr + [CH3] (methyl radical) | 299 |
| C-Br | [CH2]C(=NC)OC + [Br] (bromine atom) | 257 |